Computed enthalpies of homolysis (gas phase, 298.15 K, some bonds left out, machine-learned potential, ±3 kJ/mol)

CC(=O)C(NC(=O)c1cocc1NOC#N)C(=O)c1nnns1:

bond,radicals formed,enthalpy of homolysis (kJ/mol)
C-H,CC(=O)C(NC(=O)c1co[c]c1NOC#N)C(=O)c1nnns1 + [H],502.4
C-C,CC(=O)C(N[C]=O)C(=O)c1nnns1 + N#CONc1[c]coc1,480.4
N-H,CC(=O)C([N]C(=O)c1cocc1NOC#N)C(=O)c1nnns1 + [H],461.2
C-N,CC(=O)C([NH])C(=O)c1nnns1 + N#CONc1cocc1[C]=O,415.3
C-C,CC(=O)C([C]=O)NC(=O)c1cocc1NOC#N + [c]1nnns1,409.5
C-N,CC(=O)C(NC(=O)c1[c]coc1)C(=O)c1nnns1 + N#CO[NH],399.6
C-H,[CH2]C(=O)C(NC(=O)c1cocc1NOC#N)C(=O)c1nnns1 + [H],397.6
C-C,[CH3] + N#CONc1cocc1C(=O)NC([C]=O)C(=O)c1nnns1,372.1
C-N,CC(=O)[CH]C(=O)c1nnns1 + N#CONc1cocc1C([NH])=O,366.4
C-H,CC(=O)[C](NC(=O)c1cocc1NOC#N)C(=O)c1nnns1 + [H],339.3
N-H,CC(=O)C(NC(=O)c1cocc1[N]OC#N)C(=O)c1nnns1 + [H],329.3
C-O,CC(=O)C(NC(=O)c1cocc1N[O])C(=O)c1nnns1 + [C]#N,299.2
C-C,CC(=O)[CH]NC(=O)c1cocc1NOC#N + O=[C]c1nnns1,287.2
C-C,C[C]=O + N#CONc1cocc1C(=O)N[CH]C(=O)c1nnns1,255.7
N-O,CC(=O)C(NC(=O)c1cocc1[NH])C(=O)c1nnns1 + N#C[O],56.0

CC(=O)C(O)CC1CCCCNC1:

bond,radicals formed,enthalpy of homolysis (kJ/mol)
O-H,CC(=O)C([O])CC1CCCCNC1 + [H],448.8
C-H,CC(=O)C(O)[CH]C1CCCCNC1 + [H],418.2
C-H,[CH2]C(=O)C(O)CC1CCCCNC1 + [H],407.1
C-H,CC(=O)C(O)CC1CC[CH]CNC1 + [H],406.8
C-H,CC(=O)C(O)C[C]1CCCCNC1 + [H],404.5
C-H,CC(=O)C(O)CC1[CH]CCCNC1 + [H],402.4
C-H,CC(=O)C(O)CC1C[CH]CCNC1 + [H],400.1
N-H,CC(=O)C(O)CC1CCCC[N]C1 + [H],391.3
C-H,CC(=O)C(O)CC1[CH]NCCCC1 + [H],381.1
C-H,CC(=O)C(O)CC1CCC[CH]NC1 + [H],377.5
C-O,CC(=O)[CH]CC1CCCCNC1 + [OH],369.4
C-C,[CH3] + O=[C]C(O)CC1CCCCNC1,364.6
C-C,[CH2]C(O)C(C)=O + [CH]1CCCCNC1,362.4
C-C,C[C]=O + O[CH]CC1CCCCNC1,343.4
C-H,CC(=O)[C](O)CC1CCCCNC1 + [H],323.1
C-C,CC(=O)[CH]O + [CH2]C1CCCCNC1,301.4

CC(=O)C(O)OC(=O)C1(Cl)CCNC1:

bond,radicals formed,enthalpy of homolysis (kJ/mol)
O-H,CC(=O)C([O])OC(=O)C1(Cl)CCNC1 + [H],439.8
C-H,CC(=O)C(O)OC(=O)C1(Cl)[CH]CNC1 + [H],404.9
C-H,[CH2]C(=O)C(O)OC(=O)C1(Cl)CCNC1 + [H],403.3
C-O,CC(=O)[CH]OC(=O)C1(Cl)CCNC1 + [OH],391.0
N-H,CC(=O)C(O)OC(=O)C1(Cl)CC[N]C1 + [H],388.2
C-H,CC(=O)C(O)OC(=O)C1(Cl)C[CH]NC1 + [H],387.0
C-C,[CH3] + O=[C]C(O)OC(=O)C1(Cl)CCNC1,371.4
C-C,CC(=O)C(O)O[C]=O + Cl[C]1CCNC1,368.9
C-H,CC(=O)[C](O)OC(=O)C1(Cl)CCNC1 + [H],358.8
C-C,C[C]=O + O=C(O[CH]O)C1(Cl)CCNC1,341.0
C-O,CC(=O)[CH]O + [O]C(=O)C1(Cl)CCNC1,309.9
C-Cl,CC(=O)C(O)OC(=O)[C]1CCNC1 + [Cl],308.7

CC(=O)C(Oc1ncsn1)c1nc(NN)cnc1P(C)C:

bond,radicals formed,enthalpy of homolysis (kJ/mol)
C-H,CC(=O)C(Oc1n[c]sn1)c1nc(NN)cnc1P(C)C + [H],473.0
C-O,CC(=O)C([O])c1nc(NN)cnc1P(C)C + [c]1ncsn1,443.0
C-H,CC(=O)C(Oc1ncsn1)c1nc(NN)[c]nc1P(C)C + [H],439.7
C-H,[CH2]P(C)c1ncc(NN)nc1C(Oc1ncsn1)C(C)=O + [H],414.2
C-H,[CH2]C(=O)C(Oc1ncsn1)c1nc(NN)cnc1P(C)C + [H],407.6
C-C,CC(=O)[CH]Oc1ncsn1 + CP(C)c1[c]nc(NN)cn1,371.7
C-N,CC(=O)C(Oc1ncsn1)c1n[c]cnc1P(C)C + [NH]N,359.8
C-C,[CH3] + CP(C)c1ncc(NN)nc1C([C]=O)Oc1ncsn1,358.6
C-H,CC(=O)[C](Oc1ncsn1)c1nc(NN)cnc1P(C)C + [H],358.1
C-P,CC(=O)C(Oc1ncsn1)c1[c]ncc(NN)n1 + C[P]C,354.1
N-H,CC(=O)C(Oc1ncsn1)c1nc(N[NH])cnc1P(C)C + [H],339.5
N-H,CC(=O)C(Oc1ncsn1)c1nc([N]N)cnc1P(C)C + [H],310.0
C-P,C[P]c1ncc(NN)nc1C(Oc1ncsn1)C(C)=O + [CH3],298.4
C-C,C[C]=O + CP(C)c1ncc(NN)nc1[CH]Oc1ncsn1,293.8
N-N,CC(=O)C(Oc1ncsn1)c1nc([NH])cnc1P(C)C + [NH2],242.6
C-O,CC(=O)[CH]c1nc(NN)cnc1P(C)C + [O]c1ncsn1,242.5

CC(=O)C(Oc1nnc(C(C)(C)C)c(Cl)n1)C1CC1:

bond,radicals formed,enthalpy of homolysis (kJ/mol)
C-H,CC(=O)C(Oc1nnc(C(C)(C)C)c(Cl)n1)C1[CH]C1 + [H],451.1
C-H,CC(=O)C(Oc1nnc(C(C)(C)C)c(Cl)n1)[C]1CC1 + [H],449.7
C-O,CC(=O)C([O])C1CC1 + CC(C)(C)c1nn[c]nc1Cl,445.7
C-H,[CH2]C(C)(C)c1nnc(OC(C(C)=O)C2CC2)nc1Cl + [H],422.9
C-C,CC(=O)C(Oc1nn[c]c(Cl)n1)C1CC1 + C[C](C)C,405.8
C-H,[CH2]C(=O)C(Oc1nnc(C(C)(C)C)c(Cl)n1)C1CC1 + [H],401.7
C-C,CC(=O)[CH]Oc1nnc(C(C)(C)C)c(Cl)n1 + [CH]1CC1,377.2
C-H,CC(=O)[C](Oc1nnc(C(C)(C)C)c(Cl)n1)C1CC1 + [H],362.4
C-Cl,CC(=O)C(Oc1n[c]c(C(C)(C)C)nn1)C1CC1 + [Cl],359.1
C-C,[CH3] + CC(C)(C)c1nnc(OC([C]=O)C2CC2)nc1Cl,357.5
C-C,C[C]=O + CC(C)(C)c1nnc(O[CH]C2CC2)nc1Cl,332.3
C-C,C[C](C)c1nnc(OC(C(C)=O)C2CC2)nc1Cl + [CH3],322.8
C-O,CC(=O)[CH]C1CC1 + CC(C)(C)c1nnc([O])nc1Cl,265.9

CC(=O)C1(C#N)CCNCC1:

bond,radicals formed,enthalpy of homolysis (kJ/mol)
C-C,CC(=O)[C]1CCNCC1 + [C]#N,452.1
C-H,CC(=O)C1(C#N)[CH]CNCC1 + [H],425.8
C-H,[CH2]C(=O)C1(C#N)CCNCC1 + [H],401.4
N-H,CC(=O)C1(C#N)CC[N]CC1 + [H],400.6
C-H,CC(=O)C1(C#N)C[CH]NCC1 + [H],384.6
C-C,[CH3] + N#CC1([C]=O)CCNCC1,360.0
C-C,C[C]=O + N#C[C]1CCNCC1,300.1